Bond dissociation enthalpy by substituent, calculated (gas phase, 298.15 K, machine-learned potential, ±2 kJ/mol):

{"substituent": "cyclopropyl", "molecule": "C=CCC(=O)Nc1cccc(C2CC2)c1", "product": "[CH2]C=C + O=[C]Nc1cccc(C2CC2)c1", "bond_dissociation_enthalpy_kj_per_mol": 304.5}
{"substituent": "formyl", "molecule": "C=CCC(=O)Nc1cccc(C=O)c1", "product": "[CH2]C=C + O=[C]Nc1cccc(C=O)c1", "bond_dissociation_enthalpy_kj_per_mol": 308.0}
{"substituent": "fluoro", "molecule": "C=CCC(=O)Nc1cccc(F)c1", "product": "[CH2]C=C + O=[C]Nc1cccc(F)c1", "bond_dissociation_enthalpy_kj_per_mol": 308.8}
{"substituent": "chloro", "molecule": "C=CCC(=O)Nc1cccc(Cl)c1", "product": "[CH2]C=C + O=[C]Nc1cccc(Cl)c1", "bond_dissociation_enthalpy_kj_per_mol": 308.8}
{"substituent": "nitro", "molecule": "C=CCC(=O)Nc1cccc([N+](=O)[O-])c1", "product": "[CH2]C=C + O=[C]Nc1cccc([N+](=O)[O-])c1", "bond_dissociation_enthalpy_kj_per_mol": 311.4}

{"substituent": "amino", "molecule": "C=Cc1ccc(N)s1", "product": "C=Cc1[c]cc(N)s1 + [H]", "bond_dissociation_enthalpy_kj_per_mol": 481.8}
{"substituent": "hydroxy", "molecule": "C=Cc1ccc(O)s1", "product": "C=Cc1[c]cc(O)s1 + [H]", "bond_dissociation_enthalpy_kj_per_mol": 482.4}
{"substituent": "hydroxymethyl", "molecule": "C=Cc1ccc(CO)s1", "product": "C=Cc1[c]cc(CO)s1 + [H]", "bond_dissociation_enthalpy_kj_per_mol": 483.7}
{"substituent": "methylsulfonyl", "molecule": "C=Cc1ccc(S(C)(=O)=O)s1", "product": "C=Cc1[c]cc(S(C)(=O)=O)s1 + [H]", "bond_dissociation_enthalpy_kj_per_mol": 485.5}
{"substituent": "nitro", "molecule": "C=Cc1ccc([N+](=O)[O-])s1", "product": "C=Cc1[c]cc([N+](=O)[O-])s1 + [H]", "bond_dissociation_enthalpy_kj_per_mol": 486.3}

{"substituent": "bromo", "molecule": "CC(Br)CN", "product": "[CH2]C(Br)CN + [H]", "bond_dissociation_enthalpy_kj_per_mol": 417.5}
{"substituent": "tert-butyl", "molecule": "CC(CN)C(C)(C)C", "product": "[CH2]C(CN)C(C)(C)C + [H]", "bond_dissociation_enthalpy_kj_per_mol": 421.1}
{"substituent": "isopropyl", "molecule": "CC(C)C(C)CN", "product": "[CH2]C(CN)C(C)C + [H]", "bond_dissociation_enthalpy_kj_per_mol": 422.2}
{"substituent": "amino", "molecule": "CC(N)CN", "product": "[CH2]C(N)CN + [H]", "bond_dissociation_enthalpy_kj_per_mol": 426.9}
{"substituent": "acetamido", "molecule": "CC(=O)NC(C)CN", "product": "[CH2]C(CN)NC(C)=O + [H]", "bond_dissociation_enthalpy_kj_per_mol": 428.5}